Geometry and vibrations of Cn1nc2ccc([N+](=O)[O-])c(C(=O)N[C@H]3CCC[C@H]3/C=N/O)c2n1, C14H16N6O4 (calculated, gas phase, Å, at the energy minimum):

40
Cn1nc2ccc([N+](=O)[O-])c(C(=O)N[C@H]3CCC[C@H]3/C=N/O)c2n1 C14H16N6O4
C 1.1099 -1.0988 -3.8101
N 0.5702 0.1030 -3.2021
N 0.2342 1.1524 -3.9268
C -0.1803 2.0392 -2.9950
C -0.6565 3.3582 -3.1296
C -0.9894 4.0142 -1.9727
C -0.8692 3.3785 -0.7115
N -1.3161 4.1539 0.4527
O -1.1175 5.3595 0.4251
O -1.8803 3.5473 1.3479
C -0.4031 2.1008 -0.5295
C -0.1213 1.4694 0.8079
O 0.5938 2.0138 1.6276
N -0.6753 0.2490 0.9745
C -0.3688 -0.5731 2.1240
C -1.3444 -1.7352 2.2726
C -0.6211 -2.7380 3.1895
C 0.8615 -2.2971 3.2184
C 1.0149 -1.2660 2.0991
C 1.2760 -1.8495 0.7458
N 1.2194 -3.1068 0.5537
O 1.4583 -3.4054 -0.8075
C -0.0574 1.4348 -1.7259
N 0.4330 0.1866 -1.8934
H 2.1112 -0.8925 -4.1777
H 0.4685 -1.3894 -4.6354
H 1.1374 -1.8643 -3.0418
H -0.7520 3.8285 -4.0960
H -1.3561 5.0288 -1.9896
H -1.1340 -0.1780 0.1879
H -0.3973 0.0720 3.0028
H -2.3087 -1.4106 2.6576
H -1.5104 -2.1825 1.2895
H -0.7194 -3.7499 2.8043
H -1.0444 -2.7264 4.1921
H 1.0893 -1.8125 4.1673
H 1.5448 -3.1333 3.0971
H 1.7964 -0.5339 2.3060
H 1.4711 -1.1819 -0.0895
H 1.4333 -4.3648 -0.8093

Vibrational wavenumbers, cm⁻¹: 4, 30, 41, 54, 60, 67, 81, 86, 93, 118, 140, 161, 171, 174, 196, 228, 245, 279, 300, 313, 332, 341, 365, 386, 396, 407, 441, 490, 528, 534, 554, 578, 617, 633, 644, 674, 709, 726, 744, 753, 774, 778, 818, 839, 842, 852, 863, 887, 915, 944, 975, 979, 987, 991, 1009, 1032, 1046, 1056, 1097, 1109, 1127, 1152, 1157, 1163, 1176, 1196, 1232, 1244, 1265, 1285, 1299, 1307, 1317, 1321, 1330, 1349, 1349, 1373, 1379, 1382, 1394, 1408, 1429, 1450, 1459, 1483, 1488, 1496, 1497, 1515, 1517, 1534, 1558, 1594, 1627, 1660, 1698, 1744, 3037, 3062, 3071, 3074, 3075, 3080, 3108, 3120, 3134, 3136, 3164, 3188, 3217, 3231, 3626, 3841
Zero-point energy: 195.3 kcal/mol
Entropy at 298.15 K (vibrations below 60 cm^-1 counted as 60): 651.3 J/(mol K)
Rotational constants (GHz): 0.329, 0.191, 0.129